## Electron affinities of radicals, calculated (isolated molecules, 298.15 K, ±0.5 kcal/mol)

radical: anion, electron affinity (kcal/mol)
- [C]#CC=COC(C=C)C(F)F: [C-]#CC=COC(C=C)C(F)F, 70.5